Bond dissociation enthalpy by substituent (calculated, gas phase, 298.15 K, from a machine-learned potential, ±0.02 eV):

substituent      molecule                       product                                bond dissociation enthalpy (eV)
amino            Nc1cccnc1O[N+](=O)[O-]         Nc1c[c]cnc1O[N+](=O)[O-] + [H]         4.933
tert-butyl       CC(C)(C)c1cccnc1O[N+](=O)[O-]  CC(C)(C)c1c[c]cnc1O[N+](=O)[O-] + [H]  4.941
acetamido        CC(=O)Nc1cccnc1O[N+](=O)[O-]   CC(=O)Nc1c[c]cnc1O[N+](=O)[O-] + [H]   4.943
aminomethyl      NCc1cccnc1O[N+](=O)[O-]        NCc1c[c]cnc1O[N+](=O)[O-] + [H]        4.949
ethynyl          C#Cc1cccnc1O[N+](=O)[O-]       C#Cc1c[c]cnc1O[N+](=O)[O-] + [H]       4.961
H                O=[N+]([O-])Oc1ccccn1          O=[N+]([O-])Oc1cc[c]cn1 + [H]          4.964
carbamoyl        NC(=O)c1cccnc1O[N+](=O)[O-]    NC(=O)c1c[c]cnc1O[N+](=O)[O-] + [H]    4.967
trifluoromethyl  O=[N+]([O-])Oc1ncccc1C(F)(F)F  O=[N+]([O-])Oc1nc[c]cc1C(F)(F)F + [H]  4.985